## Proton affinities of O=C1OC(Cl)CC1F, computed (gas phase, 298.15 K, machine-learned potential, ±1.9 kJ/mol)

ion formed: atom; proton affinity (kJ/mol)
[OH+]=C1OC(Cl)CC1F: O; 777.2
O=C1[OH+]C(Cl)CC1F: O; 698.4